**Conformers, computed (isolated molecules, atoms numbered as in the SMILES, hydrogens last, from a machine-learned potential, ±0.004 eV)**

COC(=O)OCO:

conformer: shape | relative energy (eV)
1: C1-O2-C3-O4 0°; O2-C3-O5-C6 178°; C3-O5-C6-O7 67°; O5-C6-O7-H13 -73°; hydrogen bond O7-H···O4 2.21 Å | 0.000
2: C1-O2-C3-O4 -179°; O2-C3-O5-C6 180°; C3-O5-C6-O7 67°; O5-C6-O7-H13 -73°; hydrogen bond O7-H···O4 2.19 Å | 0.120
3: C1-O2-C3-O4 0°; O2-C3-O5-C6 -180°; C3-O5-C6-O7 -178°; O5-C6-O7-H13 -69° | 0.164
4: C1-O2-C3-O4 2°; O2-C3-O5-C6 3°; C3-O5-C6-O7 -72°; O5-C6-O7-H13 75° | 0.191
5: C1-O2-C3-O4 1°; O2-C3-O5-C6 10°; C3-O5-C6-O7 75°; O5-C6-O7-H13 66° | 0.238

COC(=O)OCS:

1: C1-O2-C3-O4 0°; O2-C3-O5-C6 178°; C3-O5-C6-S7 -76°; O5-C6-S7-H13 80° | 0.000
2: C1-O2-C3-O4 0°; O2-C3-O5-C6 179°; C3-O5-C6-S7 175°; O5-C6-S7-H13 73° | 0.106
3: C1-O2-C3-O4 179°; O2-C3-O5-C6 178°; C3-O5-C6-S7 -77°; O5-C6-S7-H13 78° | 0.129
4: C1-O2-C3-O4 0°; O2-C3-O5-C6 3°; C3-O5-C6-S7 78°; O5-C6-S7-H13 -82° | 0.174
5: C1-O2-C3-O4 0°; O2-C3-O5-C6 -180°; C3-O5-C6-S7 179°; O5-C6-S7-H13 180° | 0.228

COC(=O)OC[SiH3]:

1: C1-O2-C3-O4 0°; O2-C3-O5-C6 180°; C3-O5-C6-Si7 -180° | 0.000
2: C1-O2-C3-O4 0°; O2-C3-O5-C6 -179°; C3-O5-C6-Si7 85° | 0.020
3: C1-O2-C3-O4 -180°; O2-C3-O5-C6 -180°; C3-O5-C6-Si7 180° | 0.138
4: C1-O2-C3-O4 0°; O2-C3-O5-C6 0°; C3-O5-C6-Si7 180° | 0.141
5: C1-O2-C3-O4 1°; O2-C3-O5-C6 2°; C3-O5-C6-Si7 83° | 0.170